Calculated geometry (isolated molecules, Å, at the energy minimum):

**CC(=O)N[C@@H]1N[C@@H]2CCC[C@H]2CO1, C9H16N2O2**

29
CC(=O)N[C@@H]1N[C@@H]2CCC[C@H]2CO1 C9H16N2O2
C 4.08 -0.80 -2.24
C 3.11 -0.41 -1.15
O 3.37 -0.57 0.03
N 1.95 0.15 -1.56
C 0.93 0.51 -0.62
N 0.34 -0.68 -0.02
C -0.69 -0.24 0.91
C -1.51 -1.31 1.61
C -2.79 -0.55 2.03
C -2.80 0.77 1.21
C -1.74 0.53 0.14
C -1.09 1.71 -0.55
O -0.01 1.23 -1.36
H 4.35 -1.85 -2.11
H 3.68 -0.65 -3.24
H 4.99 -0.21 -2.12
H 1.68 0.13 -2.53
H 1.38 1.16 0.15
H 1.10 -1.16 0.47
H -0.27 0.44 1.68
H -0.99 -1.76 2.46
H -1.74 -2.10 0.90
H -2.79 -0.33 3.10
H -3.68 -1.14 1.83
H -2.52 1.62 1.84
H -3.78 0.99 0.79
H -2.13 -0.14 -0.63
H -1.75 2.24 -1.22
H -0.70 2.42 0.19

Rotational constants (GHz): 1.932, 0.431, 0.373

**CC(=O)N[C@@H]1N[C@H]2CCC[C@@H]2CO1, C9H16N2O2**

29
CC(=O)N[C@@H]1N[C@H]2CCC[C@@H]2CO1 C9H16N2O2
C -1.11 -2.76 -2.77
C -0.43 -2.47 -1.45
O -0.61 -3.16 -0.46
N 0.39 -1.39 -1.44
C 1.32 -1.14 -0.31
N 0.64 -0.96 0.95
C -0.14 0.26 0.95
C -0.79 0.67 2.25
C -1.03 2.18 2.07
C -0.12 2.63 0.88
C 0.79 1.43 0.67
C 1.45 1.22 -0.66
O 2.12 -0.06 -0.67
H -2.11 -3.12 -2.57
H -0.56 -3.56 -3.27
H -1.14 -1.90 -3.42
H 0.66 -0.99 -2.32
H 1.98 -2.00 -0.22
H 0.07 -1.78 1.11
H -0.91 0.25 0.16
H -1.71 0.12 2.47
H -0.09 0.48 3.07
H -0.78 2.73 2.98
H -2.08 2.39 1.85
H -0.73 2.80 -0.01
H 0.42 3.54 1.09
H 1.56 1.41 1.44
H 0.71 1.26 -1.47
H 2.24 1.94 -0.88

Rotational constants (GHz): 1.423, 0.522, 0.461

**NC[C@@H]1CO[C@H]([N+](=O)[O-])C1, C5H10N2O3**

20
NC[C@@H]1CO[C@H]([N+](=O)[O-])C1 C5H10N2O3
N -1.65 -0.43 -2.27
C -0.29 -0.31 -1.75
C -0.28 -0.67 -0.27
C -1.17 0.23 0.57
O -0.60 0.16 1.89
C 0.76 0.07 1.77
N 1.41 1.45 1.89
O 0.76 2.42 1.54
O 2.57 1.46 2.27
C 1.10 -0.49 0.38
H -1.92 -1.41 -2.31
H -1.70 -0.08 -3.22
H 0.01 0.74 -1.85
H 0.45 -0.91 -2.28
H -0.61 -1.70 -0.15
H -2.20 -0.11 0.65
H -1.15 1.26 0.22
H 1.18 -0.47 2.61
H 1.71 0.22 -0.17
H 1.65 -1.42 0.46

Rotational constants (GHz): 2.865, 0.773, 0.752

**CSCOC(=O)[C@@H](O)Br, C4H7BrO3S**

16
CSCOC(=O)[C@@H](O)Br C4H7BrO3S
C -1.48 1.22 1.90
S -1.93 -0.31 1.06
C -0.34 -1.13 1.13
O 0.66 -0.46 0.34
C 0.59 -0.69 -0.97
O -0.10 -1.50 -1.52
C 1.52 0.22 -1.76
O 1.76 -0.28 -3.00
Br 0.57 1.97 -1.80
H -0.72 1.75 1.34
H -2.39 1.83 1.94
H -1.14 1.02 2.91
H 0.06 -1.11 2.14
H -0.48 -2.15 0.78
H 2.45 0.44 -1.24
H 0.99 -0.81 -3.24

Rotational constants (GHz): 1.422, 0.626, 0.482

**NC(=O)N(C(=O)C1CC1)c1nnc2c(n1)S[C@@H]2OC(F)(F)F, C10H8F3N5O3S**

30
NC(=O)N(C(=O)C1CC1)c1nnc2c(n1)S[C@@H]2OC(F)(F)F C10H8F3N5O3S
N 4.22 -0.08 -0.53
C 2.93 0.05 -0.90
O 2.53 0.23 -2.03
N 1.97 -0.07 0.15
C 2.23 -0.17 1.51
O 3.36 -0.15 1.96
C 1.06 -0.32 2.41
C 1.15 0.42 3.73
C 1.32 -1.06 3.71
C 0.64 0.02 -0.33
N 0.05 1.19 -0.12
N -1.23 1.38 -0.56
C -1.72 0.37 -1.21
C -1.04 -0.84 -1.40
N 0.15 -1.09 -0.94
S -2.33 -1.67 -2.26
C -3.03 0.03 -1.85
O -3.33 0.86 -2.94
C -4.57 0.71 -3.45
F -5.51 1.05 -2.56
F -4.68 1.49 -4.50
F -4.82 -0.55 -3.81
H 4.90 0.09 -1.24
H 4.45 -0.11 0.45
H 0.08 -0.43 1.97
H 0.23 0.83 4.11
H 2.03 1.01 3.87
H 0.51 -1.68 4.07
H 2.32 -1.44 3.84
H -3.88 -0.05 -1.17

Rotational constants (GHz): 0.590, 0.119, 0.110